Calculated positions (bohr), a relaxed molecule. Atoms in the order of the SMILES, hydrogens last

## OCC[C@@H](O)[C@@H](O)CC1CCC1

O1: at (-2.313, -7.841, -0.970)
C2: at (0.304, -7.325, -1.406)
C3: at (0.822, -4.629, -0.610)
C4: at (-0.786, -2.728, -2.048)
O5: at (-3.325, -2.696, -1.161)
C6: at (0.149, -0.013, -1.853)
O7: at (-1.488, 1.559, -3.285)
C8: at (0.412, 0.927, 0.853)
C9: at (1.297, 3.643, 1.018)
C10: at (1.719, 4.802, 3.665)
C11: at (0.718, 7.337, 2.622)
C12: at (-0.564, 5.829, 0.476)
H13: at (-2.695, -9.499, -1.589)
H14: at (1.474, -8.634, -0.322)
H15: at (0.742, -7.560, -3.412)
H16: at (2.821, -4.236, -0.948)
H17: at (0.473, -4.424, 1.412)
H18: at (-0.773, -3.223, -4.064)
H19: at (-3.888, -4.427, -1.114)
H20: at (1.987, 0.103, -2.789)
H21: at (-3.177, 1.064, -2.823)
H22: at (1.772, -0.273, 1.848)
H23: at (-1.399, 0.719, 1.822)
H24: at (3.002, 3.902, -0.124)
H25: at (3.616, 4.748, 4.459)
H26: at (0.395, 3.990, 5.022)
H27: at (2.255, 8.500, 1.897)
H28: at (-0.469, 8.484, 3.847)
H29: at (-0.592, 6.622, -1.417)
H30: at (-2.479, 5.277, 0.999)